Enthalpies of isomers, computed (gas phase, 298.15 K):

C6H9NO5 (±0.2 kcal/mol):

| isomer | enthalpy above the lowest of these (kcal/mol) |
| --- | --- |
| CC(=O)O/C(CCC(=O)O)=N\O | 0.0 |
| CC(=O)O/C(CCC(=O)O)=N/O | 1.3 |

C14H16FNO (±0.7 kcal/mol):

| isomer | enthalpy above the lowest of these (kcal/mol) |
| --- | --- |
| O=C(c1ccccc1F)[C@@H]1C[C@H]2CCC[C@H]2N1 | 0.0 |
| C=C[C@H](C[C@H](C=C)C(N)=O)c1ccc(F)cc1 | 10.5 |

C12H14O3 (±0.2 kcal/mol):

| isomer | enthalpy above the lowest of these (kcal/mol) |
| --- | --- |
| CO/C(O)=C/C(=O)CCc1ccccc1 | 0.0 |
| CO/C(O)=C\C(=O)CCc1ccccc1 | 14.9 |

C13H19N5OS (±0.3 kcal/mol):

| isomer | enthalpy above the lowest of these (kcal/mol) |
| --- | --- |
| C=C/C(=N\[C@@H]1C[C@@H](NC(C)=O)CCCN1)c1nncs1 | 0.0 |
| C=C/C(=N/[C@@H]1C[C@@H](NC(C)=O)CCCN1)c1nncs1 | 1.6 |
| C=C/C(=N\[C@@H]1C[C@H](NC(C)=O)CCCN1)c1nncs1 | 2.4 |
| C=C/C(=N/[C@@H]1C[C@H](NC(C)=O)CCCN1)c1nncs1 | 3.2 |

C9H12BrNO2 (±0.6 kcal/mol):

| isomer | enthalpy above the lowest of these (kcal/mol) |
| --- | --- |
| CC(C)(C)c1cc(Br)oc1C(N)=O | 0.0 |
| CC(=O)NCC[C@@H](Br)c1ccco1 | 3.1 |
| OCCc1cc(Br)c(CCO)cn1 | 7.3 |
| COC(CBr)(OC)c1ccncc1 | 22.6 |
| O=C/C(=N/O)[C@@H]1CCC[C@@H]2C[C@@]21Br | 59.9 |

C5H10BNO3 (±0.2 kcal/mol):

| isomer | enthalpy above the lowest of these (kcal/mol) |
| --- | --- |
| C=C(N)CO/C=C\B(O)O | 0.0 |
| C=C(N)CO/C=C/B(O)O | 0.8 |

C11H8F3NO2 (±0.7 kcal/mol):

| isomer | enthalpy above the lowest of these (kcal/mol) |
| --- | --- |
| N#C[C@@](O)(C=O)Cc1ccc(C(F)(F)F)cc1 | 0.0 |
| C=C(/C=C/C(F)(F)F)c1ccc([N+](=O)[O-])cc1 | 65.6 |

C7H13NO4 (±0.5 kcal/mol):

| isomer | enthalpy above the lowest of these (kcal/mol) |
| --- | --- |
| O=C(O)CCC(=O)NCCCO | 0.0 |
| CC(=O)CN[C@@H](CCO)C(=O)O | 18.4 |
| COCCC(=O)OC(=O)CCN | 26.5 |
| C=C(C)CC(OC)(OC)[N+](=O)[O-] | 112.0 |